## Calculated tautomeric equilibria (isolated molecules, 298.15 K, ±0.018 eV)

| tautomer A | tautomer B | ΔH (A to B) (eV) | ΔG (A to B) (eV) |
| --- | --- | --- | --- |
| O=[N+]([O-])N1CCC(c2ccccc2)C=C1O | O=C1CC(c2ccccc2)CCN1[N+](=O)[O-] | -0.524 | -0.533 |
| OC1=CCCCN1Br | O=C1CCCCN1Br | -0.863 | -0.867 |
| OC1=CCCCN1C(F)(F)F | O=C1CCCCN1C(F)(F)F | -0.855 | -0.852 |
| OC1=CCCCN1C1CC1 | O=C1CCCCN1C1CC1 | -0.972 | -0.974 |
| OC1=CCCCN1Cl | O=C1CCCCN1Cl | -0.764 | -0.774 |
| OC1=CCCCN1F | O=C1CCCCN1F | -0.624 | -0.619 |